Calculated enthalpies of isomers (isolated molecules, 298.15 K)

C8H11NO (±0.2 kcal/mol)

isomer: enthalpy above the lowest of these (kcal/mol)
C#CC/C=C\C=N/CCO: 5.5
C#CC/C=C\C=N\CCO: 2.6
C#CC/C=C/C=N\CCO: 2.4
C#CC/C=C/C=N/CCO: 0.0

C10H17NO3 (±0.2 kcal/mol)

CC(=O)NC(=O)/C=C\[C@H](O)C(C)(C)C: 2.5
CC(=O)NC(=O)/C=C/[C@H](O)C(C)(C)C: 0.0

C9H14 (±0.4 kcal/mol)

C#CCC[C@H](C)C1CC1: 21.4
C#CC(C)(C)CC1CC1: 20.5
C#CCC(C)(C)C1CC1: 20.2
C=CC/C=C/C(=C)CC: 0.0

C14H17ClO2 (±0.7 kcal/mol)

C[C@H](CC1CC1)OC(=O)Cc1ccc(Cl)cc1: 1.2
CC(=O)O[C@H](CC1CCC1)c1ccc(Cl)cc1: 0.0

C7H12FN3O2 (±0.6 kcal/mol)

CC(=O)O/N=C(\F)[C@H]1C[C@H](N)[C@H]1N: 14.1
CC(C)[C@](O)(F)CCc1nnno1: 0.0

C4H7Cl2NO (±0.18 kcal/mol)

O/N=C(\CCl)CCCl: 1.5
O/N=C(/CCl)CCCl: 0.0

C9H11N3O (±0.2 kcal/mol)

NC(=O)/C=N\Cc1ccc(N)cc1: 7.3
NC(=O)/C=N/Cc1ccc(N)cc1: 0.0

C5H8N2S (±0.4 kcal/mol)

CN(C)c1ccns1: 2.8
N#C[C@H]1CNC[C@@H]1S: 1.3
CC(C)c1nncs1: 0.0